Geometry, computed (isolated molecules, Å, at the energy minimum)

23
C8H13NO
H 0.180 -2.938 2.020
H -0.104 3.296 -3.451
C 0.572 2.460 -3.327
H -0.769 0.363 3.393
H -1.441 2.391 -1.527
H 1.715 -0.190 1.684
C 0.266 0.396 3.080
C -0.233 -1.041 1.096
C 0.190 -2.501 1.024
C -0.993 0.643 -0.499
H 0.952 0.966 3.689
H 1.219 -2.556 0.643
C 0.364 1.538 -2.377
H -1.853 0.756 0.148
C 0.672 -0.242 1.984
H -1.253 -1.001 1.484
C -0.746 1.567 -1.446
H 1.416 2.395 -3.996
O -0.688 -3.253 0.219
N -0.282 -0.533 -0.278
H -0.887 -2.699 -0.544
H 1.072 0.719 -2.305
H 0.630 -0.537 -0.713

Structure: C=C/C=C\N[C@H](C=C)CO